Isomers, computed (gas phase, 298.15 K, ±0.3 kcal/mol)

**C9H13BrO**

{"isomer": "O=C1CC[C@@H](C2CC2)C[C@@H]1Br", "enthalpy_above_the_lowest_of_these_kcal_per_mol": 0.0}
{"isomer": "O=C1CC[C@@H](C2CC2)C[C@H]1Br", "enthalpy_above_the_lowest_of_these_kcal_per_mol": 1.7}

**C15H21ClN2O4**

{"isomer": "CO[C@@]1(OCc2ccccc2)NC[C@](C(C)=O)([C@@H](N)Cl)CO1", "enthalpy_above_the_lowest_of_these_kcal_per_mol": 0.0}
{"isomer": "CO[C@@]1(OCc2ccccc2)NC[C@](C(C)=O)([C@H](N)Cl)CO1", "enthalpy_above_the_lowest_of_these_kcal_per_mol": 0.0}
{"isomer": "CO[C@@]1(OCc2ccccc2)NC[C@@](C(C)=O)([C@H](N)Cl)CO1", "enthalpy_above_the_lowest_of_these_kcal_per_mol": 1.9}
{"isomer": "CO[C@@]1(OCc2ccccc2)NC[C@@](C(C)=O)([C@@H](N)Cl)CO1", "enthalpy_above_the_lowest_of_these_kcal_per_mol": 2.7}